A relaxed molecule, calculated positions (Å). Atoms in no particular order

atom x y z
H1 2.17 0.68 0.20
O2 1.07 1.75 2.65
H3 -0.74 -2.46 -2.25
H4 0.59 2.37 -0.01
O5 -2.53 1.99 -0.90
H6 1.62 -4.22 -0.88
H7 -1.16 3.50 -1.15
H8 -1.01 2.12 -2.26
C9 -2.57 1.53 0.37
O10 -3.57 1.10 0.87
H11 -1.59 -0.24 -1.64
C12 2.00 -1.27 -0.68
H13 -1.19 2.64 1.49
C14 0.23 0.38 -0.67
C15 1.53 -0.01 -0.33
H16 1.12 -3.97 -2.55
C17 -0.95 0.58 2.02
C18 -0.10 -1.77 -1.71
C19 1.20 -2.17 -1.37
C20 -1.20 2.41 -1.23
C21 -0.27 1.74 -0.23
H22 -0.90 -0.40 1.56
C23 -1.20 1.66 1.00
H24 -1.77 0.55 2.74
H25 3.01 -1.55 -0.42
O26 0.58 -0.19 3.64
H27 2.75 -3.51 -2.03
C28 0.33 0.81 2.77
H29 1.41 0.03 4.08
C30 1.70 -3.54 -1.73
C31 -0.58 -0.52 -1.36

SMILES: Cc1ccc([C@H]2COC(=O)[C@H]2CC(=O)O)cc1